A distorted molecule: calculated forces (meV/Å, ±9) and positions (Å); atoms in the order of the SMILES, hydrogens last

C#CCc1cccnc1C(=C)C:

Energy above the relaxed shape: 363 meV

23
forces, positions
C -37 -37 1 2.392 2.150 1.830
C 47 35 6 1.533 1.304 1.823
C -13 2 -20 0.479 0.289 1.793
C -16 -16 -27 -0.475 0.481 0.634
C 12 9 32 -1.494 1.422 0.761
C -25 23 -9 -2.409 1.595 -0.262
C -18 18 -10 -2.286 0.787 -1.386
N 17 -11 -3 -1.329 -0.124 -1.530
C 32 10 36 -0.415 -0.263 -0.555
C -92 89 31 0.636 -1.276 -0.838
C -55 -57 -23 1.932 -1.004 -0.656
C -4677 3645 1200 0.158 -2.584 -1.397
H 6 9 -1 3.151 2.892 1.839
H -1 0 7 -0.086 0.348 2.724
H 2 0 0 0.935 -0.698 1.747
H -1 -6 -14 -1.563 2.010 1.667
H 17 -19 2 -3.206 2.321 -0.190
H -3 -3 6 -2.989 0.871 -2.205
H 16 -4 1 2.686 -1.741 -0.898
H 8 15 6 2.270 -0.046 -0.289
H -80 61 14 -0.505 -3.084 -0.691
H 4937 -3823 -1260 0.900 -3.160 -1.587
H -78 59 23 -0.413 -2.413 -2.307